Computed positions (Å), relaxed molecules. Atoms in the order of the SMILES, hydrogens last

# COCC(=O)/N=C/[S@](C)=O

19
COCC(=O)/N=C/[S@](C)=O
C 0.686 -3.549 0.624
O -0.622 -3.025 0.462
C -0.646 -1.857 -0.288
C -0.170 -0.632 0.467
O 0.302 -0.636 1.572
N -0.288 0.554 -0.321
C -0.815 1.553 0.245
S -1.022 3.118 -0.629
C 0.735 3.339 -0.950
O -1.432 4.103 0.393
H 0.583 -4.478 1.175
H 1.320 -2.863 1.185
H 1.138 -3.755 -0.350
H -0.042 -1.932 -1.202
H -1.676 -1.674 -0.600
H -1.219 1.572 1.261
H 0.833 4.262 -1.515
H 1.084 2.488 -1.531
H 1.254 3.412 0.001

Angles: C1–O2–C3 113°, O2–C3–C4 114°, C3–C4–O5 125°, C3–C4–N6 112°, O5–C4–N6 123°, C4–N6–C7 116°, N6–C7–S8 121°, C7–S8–C9 95°, C7–S8–O10 106°, C9–S8–O10 108°

# OC[C@H](O)[C@H](O)F

14
OC[C@H](O)[C@H](O)F
O 0.252 1.815 0.846
C 0.778 0.517 1.057
C 0.526 -0.375 -0.149
O 0.812 0.325 -1.344
C -0.899 -0.913 -0.215
O -1.193 -1.417 -1.444
F -1.784 0.141 0.085
H -0.705 1.732 0.822
H 1.849 0.646 1.191
H 0.367 0.057 1.960
H 1.189 -1.242 -0.111
H 0.624 1.252 -1.154
H -1.091 -1.676 0.536
H -0.726 -0.860 -2.081

Angles: O1–C2–C3 111°, C2–C3–O4 110°, C2–C3–C5 113°, O4–C3–C5 109°, C3–C5–O6 112°, C3–C5–F7 108°, O6–C5–F7 110°

# CC/C=C\[C@H]1C[C@H]1CC

25
CC/C=C\[C@H]1C[C@H]1CC
C 0.867 -0.035 3.699
C -0.101 -0.022 2.516
C 0.342 -0.948 1.427
C 0.620 -0.631 0.157
C 0.552 0.711 -0.449
C 1.423 1.027 -1.645
C -0.057 0.916 -1.824
C -0.674 -0.230 -2.583
C -2.080 -0.545 -2.089
H 0.975 -1.044 4.097
H 0.515 0.610 4.503
H 1.854 0.307 3.391
H -1.090 -0.333 2.865
H -0.212 0.994 2.141
H 0.457 -1.987 1.720
H 0.939 -1.434 -0.499
H 0.400 1.529 0.239
H 2.026 0.216 -2.029
H 1.888 2.001 -1.693
H -0.588 1.853 -1.934
H -0.043 -1.116 -2.493
H -0.698 0.022 -3.645
H -2.058 -0.833 -1.038
H -2.531 -1.356 -2.657
H -2.725 0.330 -2.181

Angles: C1–C2–C3 112°, C2–C3–C4 127°, C3–C4–C5 127°, C4–C5–C6 119°, C4–C5–C7 121°, C6–C5–C7 59°, C5–C6–C7 61°, C5–C7–C6 60°, C5–C7–C8 121°, C6–C7–C8 121°, C7–C8–C9 112°

# CC(=O)/C=C\[C@H](C=O)C(C)(C)C

28
CC(=O)/C=C\[C@H](C=O)C(C)(C)C
C -0.482 -2.140 -3.494
C -0.529 -1.283 -2.255
O -1.570 -1.105 -1.649
C 0.768 -0.685 -1.853
C 0.960 0.258 -0.917
C -0.071 0.914 -0.058
C 0.149 2.412 -0.056
O 1.212 2.951 -0.256
C -0.055 0.382 1.417
C 1.344 0.488 2.021
C -1.033 1.200 2.262
C -0.505 -1.076 1.421
H 0.218 -2.963 -3.347
H -0.116 -1.553 -4.336
H -1.471 -2.528 -3.713
H 1.630 -1.026 -2.412
H 1.970 0.624 -0.780
H -1.071 0.720 -0.447
H -0.746 3.019 0.163
H 2.044 -0.178 1.517
H 1.737 1.503 1.960
H 1.309 0.200 3.072
H -0.694 2.227 2.402
H -2.024 1.222 1.806
H -1.127 0.748 3.250
H -0.481 -1.461 2.442
H 0.151 -1.694 0.810
H -1.518 -1.174 1.032

Angles: C1–C2–O3 121°, C1–C2–C4 115°, O3–C2–C4 124°, C2–C4–C5 127°, C4–C5–C6 128°, C5–C6–C7 110°, C5–C6–C9 113°, C7–C6–C9 109°, C6–C7–O8 125°, C6–C9–C10 111°, C6–C9–C11 109°, C6–C9–C12 109°, C10–C9–C11 109°, C10–C9–C12 110°, C11–C9–C12 109°